## Acidities of ON=Cc1nnco1 (calculated, isolated molecules, 298.15 K, machine-learned potential, ±1.9 kJ/mol)

| ion formed | atom | deprotonation enthalpy (kJ/mol) |
| --- | --- | --- |
| [O-]N=Cc1nnco1 | O | 1428 |